Relaxed molecules: calculated positions (Å); atoms in the order of the SMILES, hydrogens last

## CC(=O)OC=C=Cc1cccs1

Double bonds: C2=O3, C5=C6, C6=C7
Aromatic bonds: C8:C9, C8:S12, C9:C10, C10:C11, C11:S12

atom x y z
C1 -2.97 3.03 -1.54
C2 -1.48 2.92 -1.36
O3 -0.65 3.59 -1.90
O4 -1.20 1.93 -0.48
C5 0.15 1.71 -0.21
C6 0.51 0.77 0.61
C7 0.91 -0.19 1.41
C8 1.21 -1.55 1.00
C9 1.60 -2.59 1.81
C10 1.81 -3.80 1.10
C11 1.59 -3.66 -0.24
S12 1.12 -2.06 -0.64
H13 -3.18 3.80 -2.27
H14 -3.36 2.07 -1.88
H15 -3.43 3.26 -0.59
H16 0.83 2.38 -0.72
H17 1.03 0.01 2.47
H18 1.71 -2.49 2.88
H19 2.12 -4.73 1.56
H20 1.68 -4.40 -1.01

## COC(Cc1ccco1)(OC)[S@@](C)=O

Double bond: S12=O14
Aromatic bonds: C5:C6, C5:O9, C6:C7, C7:C8, C8:O9

atom x y z
C1 -2.46 0.12 0.16
O2 -1.34 -0.18 -0.66
C3 -0.39 -1.00 -0.07
C4 0.25 -0.50 1.22
C5 0.86 0.84 1.18
C6 2.15 1.26 1.22
C7 2.12 2.69 1.12
C8 0.81 3.03 1.04
O9 0.03 1.92 1.07
O10 -0.89 -2.26 0.27
C11 -1.61 -2.95 -0.75
S12 0.92 -1.27 -1.40
C13 1.03 0.40 -2.05
O14 2.18 -1.57 -0.67
H15 -2.19 0.83 0.94
H16 -3.20 0.56 -0.50
H17 -2.87 -0.79 0.61
H18 -0.52 -0.56 2.00
H19 1.03 -1.22 1.48
H20 3.01 0.62 1.26
H21 2.96 3.37 1.12
H22 0.30 3.97 0.96
H23 -2.43 -2.35 -1.14
H24 -2.00 -3.85 -0.28
H25 -0.96 -3.23 -1.58
H26 1.80 0.35 -2.82
H27 1.34 1.10 -1.27
H28 0.07 0.67 -2.47

## O[C@@H](c1ccccc1)c1cccs1

Aromatic bonds: C3:C4, C3:C8, C4:C5, C5:C6, C6:C7, C7:C8, C9:C10, C9:S13, C10:C11, C11:C12, C12:S13

atom x y z
O1 1.26 1.38 -1.60
C2 0.45 1.16 -0.45
C3 -0.68 0.23 -0.83
C4 -1.75 0.08 0.05
C5 -2.79 -0.79 -0.25
C6 -2.78 -1.51 -1.44
C7 -1.72 -1.35 -2.32
C8 -0.67 -0.48 -2.02
C9 1.26 0.61 0.69
C10 1.57 1.25 1.86
C11 2.38 0.47 2.72
C12 2.67 -0.75 2.18
S13 1.96 -0.96 0.64
H14 2.08 1.77 -1.30
H15 0.03 2.10 -0.11
H16 -1.75 0.63 0.98
H17 -3.61 -0.90 0.45
H18 -3.59 -2.18 -1.67
H19 -1.70 -1.91 -3.25
H20 0.15 -0.35 -2.71
H21 1.23 2.25 2.09
H22 2.73 0.79 3.69
H23 3.26 -1.54 2.61

## CC(C)[SiH2]Cc1ccc(C#N)cc1

Triple bond: C10#N11
Aromatic bonds: C6:C7, C6:C13, C7:C8, C8:C9, C9:C12, C12:C13

atom x y z
C1 -0.64 1.04 -2.59
C2 0.59 0.36 -1.97
C3 1.63 0.05 -3.05
Si4 1.35 1.40 -0.61
C5 0.13 1.71 0.80
C6 -0.31 0.43 1.42
C7 0.48 -0.21 2.38
C8 0.11 -1.42 2.93
C9 -1.09 -2.03 2.53
C10 -1.49 -3.28 3.11
N11 -1.81 -4.29 3.57
C12 -1.89 -1.40 1.58
C13 -1.50 -0.19 1.04
H14 -1.07 0.42 -3.38
H15 -1.42 1.23 -1.85
H16 -0.37 2.00 -3.03
H17 0.27 -0.58 -1.52
H18 1.98 0.97 -3.52
H19 1.19 -0.57 -3.84
H20 2.49 -0.47 -2.65
H21 1.76 2.71 -1.18
H22 2.54 0.73 -0.05
H23 -0.73 2.27 0.41
H24 0.62 2.35 1.53
H25 1.41 0.25 2.69
H26 0.73 -1.91 3.67
H27 -2.82 -1.87 1.28
H28 -2.14 0.29 0.30

## C#CCc1cccc(SC)c1

Triple bond: C1#C2
Aromatic bonds: C4:C5, C4:C11, C5:C6, C6:C7, C7:C8, C8:C11

atom x y z
C1 -3.05 2.03 0.63
C2 -2.74 0.99 0.11
C3 -2.33 -0.28 -0.51
C4 -0.96 -0.72 -0.07
C5 -0.80 -1.61 0.99
C6 0.46 -2.01 1.39
C7 1.59 -1.50 0.76
C8 1.45 -0.60 -0.29
S9 2.90 0.00 -1.12
C10 2.65 1.78 -0.93
C11 0.17 -0.22 -0.71
H12 -3.34 2.94 1.09
H13 -2.35 -0.16 -1.60
H14 -3.07 -1.05 -0.26
H15 -1.68 -2.00 1.49
H16 0.58 -2.70 2.21
H17 2.58 -1.78 1.09
H18 2.60 2.05 0.12
H19 3.52 2.26 -1.38
H20 1.76 2.12 -1.45
H21 0.06 0.45 -1.55

## COC[C@@H]1N[C@@H]1O

atom x y z
C1 0.28 -0.65 -1.96
O2 0.85 0.27 -1.04
C3 1.15 -0.30 0.22
C4 0.04 -0.14 1.22
N5 -1.35 -0.27 0.71
C6 -0.87 1.02 1.20
O7 -0.75 2.06 0.31
H8 -0.65 -1.05 -1.58
H9 0.98 -1.47 -2.15
H10 0.10 -0.10 -2.88
H11 1.40 -1.36 0.09
H12 2.04 0.21 0.60
H13 0.26 -0.58 2.19
H14 -1.95 -0.72 1.38
H15 -1.28 1.37 2.14
H16 -0.26 1.71 -0.45